## Bond strengths (calculated, isolated molecules, 298.15 K, some bonds left out, machine-learned potential, ±0.5 kcal/mol)

### N#CC1C(CF)CCCC1CCO

bond: radicals formed, bond dissociation enthalpy (kcal/mol)
- C-C: [CH2]C1CCCC(CF)C1C#N + [CH2]O, 87.8
- C-C: N#CC1[CH]CCCC1CF + [CH2]CO, 91.3
- C-H: N#C[C]1C(CF)CCCC1CCO + hydrogen atom ([H]), 92.4
- C-C: N#CC1[CH]CCCC1CCO + [CH2]F, 92.8
- C-O: [CH2]CC1CCCC(CF)C1C#N + hydroxyl radical ([OH]), 95.8
- C-H: N#CC1C(CF)CCCC1C[CH]O + hydrogen atom ([H]), 96.2
- C-H: N#CC1[C](CCO)CCCC1CF + hydrogen atom ([H]), 98.5
- C-H: N#CC1C([CH]CO)CCCC1CF + hydrogen atom ([H]), 99.1
- C-H: N#CC1C(CF)[CH]CCC1CCO + hydrogen atom ([H]), 99.9
- C-H: N#CC1[C](CF)CCCC1CCO + hydrogen atom ([H]), 100.2
- C-H: N#CC1C(CCO)[CH]CCC1CF + hydrogen atom ([H]), 100.5
- C-H: N#CC1C(CF)C[CH]CC1CCO + hydrogen atom ([H]), 100.6
- C-H: N#CC1C([CH]F)CCCC1CCO + hydrogen atom ([H]), 101.5
- O-H: N#CC1C(CF)CCCC1CC[O] + hydrogen atom ([H]), 106.4
- C-F: [CH2]C1CCCC(CCO)C1C#N + fluorine atom ([F]), 114.1
- C-C: [C]#N + OCCC1[CH]C(CF)CCC1, 122.0

### C=CC(C=O)C1CC1

- C-C: C=C[CH]C1CC1 + formyl radical ([CH]=O), 65.8
- C-C: C=C[CH]C=O + [CH]1CC1, 77.6
- C-H: C=C[C](C=O)C1CC1 + hydrogen atom ([H]), 77.6
- C-C: vinyl radical ([CH]=C) + O=C[CH]C1CC1, 86.0
- C-H: C=CC([C]=O)C1CC1 + hydrogen atom ([H]), 89.0
- C-H: C=CC(C=O)[C]1CC1 + hydrogen atom ([H]), 106.9
- C-H: C=[C]C(C=O)C1CC1 + hydrogen atom ([H]), 108.5
- C-H: C=CC(C=O)C1[CH]C1 + hydrogen atom ([H]), 108.9
- C-H: [CH]=CC(C=O)C1CC1 + hydrogen atom ([H]), 111.2

### NS(=O)(=O)c1coc(COc2cncc3cn[nH]c23)n1

- C-O: [CH2]c1nc(S(N)(=O)=O)co1 + [O]c1cncc2cn[nH]c12, 48.9
- N-S: amino radical ([NH2]) + O=[S](=O)c1coc(COc2cncc3cn[nH]c23)n1, 81.9
- C-H: NS(=O)(=O)c1coc([CH]Oc2cncc3cn[nH]c23)n1 + hydrogen atom ([H]), 90.0
- C-S: N[S](=O)=O + [c]1coc(COc2cncc3cn[nH]c23)n1, 90.0
- N-H: NS(=O)(=O)c1coc(COc2cncc3c2[N]N=C3)n1 + hydrogen atom ([H]), 99.8
- C-O: NS(=O)(=O)c1coc(C[O])n1 + [c]1cncc2cn[nH]c12, 104.8
- C-H: NS(=O)(=O)c1coc(COc2cn[c]c3cn[nH]c23)n1 + hydrogen atom ([H]), 107.3
- C-H: NS(=O)(=O)c1coc(COc2[c]ncc3cn[nH]c23)n1 + hydrogen atom ([H]), 108.1
- N-H: [NH]S(=O)(=O)c1coc(COc2cncc3cn[nH]c23)n1 + hydrogen atom ([H]), 110.0
- C-C: NS(=O)(=O)c1co[c]n1 + [CH2]Oc1cncc2cn[nH]c12, 111.2
- C-H: NS(=O)(=O)c1coc(COc2cncc3[c]n[nH]c23)n1 + hydrogen atom ([H]), 117.7
- C-H: NS(=O)(=O)c1[c]oc(COc2cncc3cn[nH]c23)n1 + hydrogen atom ([H]), 124.0

### O=C(O)CNBr

- Br-N: [NH]CC(=O)O + bromine atom ([Br]), 49.1
- C-N: [CH2]C(=O)O + [NH]Br, 72.1
- N-H: O=C(O)C[N]Br + hydrogen atom ([H]), 92.7
- C-O: O=[C]CNBr + hydroxyl radical ([OH]), 109.7